**Computed geometry (isolated molecules, Å, at the energy minimum)**

21
C8H9NO3
C 2.4213 0.5167 -1.8977
C -0.4310 1.1067 0.2879
C -2.2059 -1.7467 2.0427
H 1.2299 -0.9823 -1.0395
H 1.6333 1.7085 0.2240
H 1.3848 0.1493 1.0223
O -0.9480 0.9941 -1.0418
O -0.3083 0.2547 -3.0514
C -1.1841 -1.0692 1.1679
H -2.9901 -2.1462 1.4020
C 1.2379 0.1002 -1.1589
H -1.7286 -2.5811 2.5477
C -0.0531 0.4354 -1.9032
H -0.5921 2.1371 0.5928
C 3.4076 0.8792 -2.4855
H 4.2720 1.1903 -3.0169
N -1.1918 0.2995 1.1997
C 1.0672 0.7803 0.1995
H -1.9682 0.7449 1.6547
H -2.6514 -1.0787 2.7760
O -0.4015 -1.6929 0.4776

Structure: C#C[C@H]1C[C@H](NC(C)=O)OC1=O

25
C9H13F3
F 2.3227 -0.7650 2.2653
C -0.3937 0.2005 -0.1319
C 0.8078 2.2555 -0.2752
H -2.1207 -1.9009 -2.2886
H 1.5472 2.8846 -0.7667
F 0.7837 -2.0767 1.5403
C 0.2965 1.1145 -1.1451
H 1.1316 0.5858 -1.6105
H -1.3140 0.7073 0.1785
C -0.7954 -1.1449 -0.6683
H -0.3833 1.4341 -1.9336
H -2.4829 -1.3687 0.7458
F 2.1783 -1.1870 0.1571
C 0.5410 0.2431 1.1104
H -0.0485 0.2591 2.0263
H 0.0128 -1.7697 -1.0234
H -1.9289 -2.9347 0.0028
C 1.3791 1.5374 0.9525
H -2.6739 -0.3406 -1.5325
C -1.9695 -1.8592 -0.0687
H 1.3532 2.1459 1.8532
C 1.4494 -0.9504 1.2616
C -2.0841 -1.2410 -1.4359
H 2.4217 1.2785 0.7715
H -0.0300 2.8926 0.0151

Structure: FC(F)(F)[C@H]1CCC[C@H]1C1CC1

25
C9H13F3
C 2.1745 -0.4390 -1.4419
F -0.9950 -2.1237 1.7432
H 3.0527 0.5049 0.3695
H 0.9621 -0.6310 0.9531
H -0.3965 0.8682 2.1923
H -0.8706 -0.8506 -1.2434
C -0.9218 -0.7254 -0.1614
C -1.0136 -2.1154 0.4004
F 0.0067 -2.8871 -0.0041
C 0.3435 0.0254 0.3381
C 1.1857 0.5017 -0.8176
H 2.2527 -1.4274 -1.0129
H -2.1886 2.1514 1.1018
H -2.5669 -0.2440 1.1637
H -2.9133 0.1276 -0.5197
H 0.4859 2.0315 1.1994
C 2.6540 0.7235 -0.6108
C -1.5402 1.5224 0.4946
H 0.6898 1.1883 -1.4941
H 2.3252 -0.3918 -2.5092
H 3.1272 1.5486 -1.1201
H -1.3661 2.0412 -0.4503
F -2.1431 -2.7322 0.0239
C -0.2105 1.1946 1.1674
C -2.1338 0.1383 0.2382

Structure: FC(F)(F)[C@H]1CCC[C@@H]1C1CC1

31
C13H15NO2
C -1.2215 1.0763 -1.1260
H -2.7321 2.0537 -2.2896
C -0.0562 0.3089 -1.1243
C -0.1064 0.3358 -3.5496
C -0.1053 -2.8584 3.2503
C -1.2671 1.1077 -3.5423
C 0.6186 -0.0776 0.1547
H 1.3415 -0.8793 -0.0419
H -0.9215 -2.9079 2.5443
C 1.3578 1.0387 0.9031
H -0.3660 0.2602 3.1618
H 1.3845 -0.6555 -2.3832
H 1.1232 -1.4271 4.3531
C 0.6268 -1.6046 3.4035
C -1.8204 1.4707 -2.3123
H 0.3319 0.0358 -4.4929
H 1.8541 1.1788 3.0399
H 2.2655 1.3505 0.3908
O -1.3573 -1.1731 1.0768
C 0.3461 -0.3596 2.6091
H -2.4625 2.2884 -4.6792
C 1.6209 0.4321 2.2837
H -0.1292 -3.5523 4.0808
C 0.4839 -0.0550 -2.3546
H 0.7035 1.9105 0.9830
O 1.1945 -2.6867 2.6596
H 2.4633 -0.2595 2.2214
H -1.2956 1.4773 -5.5370
H -1.6808 1.3604 -0.1882
C -0.2881 -0.6412 1.2422
N -1.9059 1.4520 -4.7371

Structure: Nc1ccc([C@H]2CC[C@H]([C@H]3CO3)C2=O)cc1

31
C13H15NO2
C -1.0119 -1.0003 1.0840
C 1.2324 -3.4125 -0.7243
C -0.1021 1.2889 0.2403
H -1.3568 -3.1629 0.9599
N -0.6965 5.3848 -0.5838
O 2.1535 -3.5859 0.3555
C 0.6256 -0.9948 -0.6528
O 1.3002 -0.6139 -1.5749
H 0.9736 -0.2458 1.2557
H -1.2495 -0.7664 2.1198
H -0.0684 5.7677 -1.2710
H 1.7111 -3.3251 -1.6926
C 0.7378 3.4261 -0.5395
H -2.5237 3.6761 0.3173
C -1.5502 3.2333 0.1491
H -1.9087 -0.8247 0.4851
H -1.6489 5.6394 -0.7865
H -2.1710 1.3111 0.8242
C -0.5126 4.0184 -0.3478
C -1.3433 1.8883 0.4366
C -0.5418 -2.4455 0.8891
H 0.5555 -4.9421 0.7092
C 1.3171 -4.6866 -0.0173
H 1.8369 -5.5182 -0.4743
H 1.5589 4.0230 -0.9154
H 1.9092 1.6467 -0.4175
H -0.6322 -2.5732 -1.2726
C 0.1185 -2.4312 -0.4877
C 0.1445 -0.1634 0.5386
H 0.2065 -2.6968 1.6427
C 0.9363 2.0859 -0.2492

Structure: Nc1ccc([C@H]2CC[C@H]([C@@H]3CO3)C2=O)cc1